Calculated enthalpies of homolysis of COc1ccc2ccc(OC(C)=O)cc2n1 (isolated molecules, 298.15 K, ±0.03 eV)

bond	radicals formed	enthalpy of homolysis (eV)
C-O	[CH3] + CC(=O)Oc1ccc2ccc([O])nc2c1	3.243
C-O	COc1ccc2ccc([O])cc2n1 + C[C]=O	3.275
C-C	COc1ccc2ccc(O[C]=O)cc2n1 + [CH3]	4.032
C-H	[CH2]C(=O)Oc1ccc2ccc(OC)nc2c1 + [H]	4.272
C-H	[CH2]Oc1ccc2ccc(OC(C)=O)cc2n1 + [H]	4.275
C-O	COc1ccc2cc[c]cc2n1 + CC([O])=O	4.339
C-O	C[O] + CC(=O)Oc1ccc2cc[c]nc2c1	4.562
C-H	COc1c[c]c2ccc(OC(C)=O)cc2n1 + [H]	4.897
C-H	COc1ccc2[c]cc(OC(C)=O)cc2n1 + [H]	4.906
C-H	COc1ccc2c[c]c(OC(C)=O)cc2n1 + [H]	4.960
C-H	COc1[c]cc2ccc(OC(C)=O)cc2n1 + [H]	4.976
C-H	COc1ccc2ccc(OC(C)=O)[c]c2n1 + [H]	5.069